A distorted molecule, calculated positions (Å), displacements from the relaxed shape (Å), forces (kcal/mol/Å, ±0.2) and work on the way back, half of force times distance (kcal/mol). Atoms in the order of the SMILES, hydrogens last

COCC(=O)CC(=O)CF

Positions:
C1 -0.975 -0.683 2.273
O2 -0.328 -0.693 1.150
C3 1.089 -0.625 1.198
C4 1.679 -0.884 -0.196
O5 2.786 -1.045 -0.438
C6 0.618 -0.463 -1.279
C7 0.056 0.965 -1.073
O8 0.683 1.661 -0.579
C9 -1.206 1.350 -2.037
F10 -1.602 0.473 -3.024
H11 -0.701 -1.320 3.027
H12 -2.080 -0.336 2.236
H13 -0.732 0.578 2.840
H14 1.357 0.188 1.717
H15 1.291 -1.434 1.811
H16 -0.019 -1.064 -1.338
H17 1.277 -0.332 -2.380
H18 -2.032 1.262 -1.424
H19 -1.107 2.346 -2.403

Displacements:
C1 0.034 -0.170 -0.063
O2 0.071 0.072 0.062
C3 0.084 0.079 0.019
C4 0.070 -0.174 0.012
O5 0.007 -0.079 -0.070
C6 -0.069 -0.094 0.075
C7 -0.010 -0.027 0.095
O8 0.184 -0.161 -0.176
C9 -0.047 0.023 -0.044
F10 -0.206 0.096 -0.059
H11 -0.006 -0.072 -0.056
H12 0.002 0.250 0.044
H13 0.022 0.090 0.145
H14 0.033 -0.039 0.056
H15 -0.122 0.113 0.067
H16 0.087 0.049 0.097
H17 0.022 0.047 -0.095
H18 -0.010 -0.110 -0.096
H19 -0.093 0.052 0.067

Forces:
C1 -65.8 176.2 74.1
O2 13.2 -7.2 -106.6
C3 -43.6 -82.7 -28.8
C4 -151.6 91.2 6.6
O5 122.4 -35.2 -14.5
C6 254.6 188.3 -40.9
C7 -207.1 -305.3 -255.3
O8 223.1 319.1 217.5
C9 18.0 -21.2 26.0
F10 27.9 -7.6 -13.8
H11 10.0 -45.5 37.7
H12 37.0 -41.2 -13.4
H13 -1.3 -68.9 -17.7
H14 32.1 82.1 28.2
H15 32.1 -41.9 29.3
H16 -222.9 -215.0 -33.4
H17 -47.3 -14.2 71.2
H18 -38.6 15.1 44.3
H19 7.9 14.0 -10.4

Work:
C1 18.4
O2 3.1
C3 5.4
C4 13.2
O5 -2.3
C6 19.2
C7 7.0
O8 24.3
C9 1.2
F10 2.8
H11 -0.6
H12 5.4
H13 4.4
H14 0.3
H15 3.3
H16 16.6
H17 4.2
H18 2.8
H19 0.4

Sum of the work: 129.1 kcal/mol. Energy above the relaxed shape: 135.9 kcal/mol